Reaction enthalpies from bond strengths (calculated, gas phase, 298.15 K, bond dissociation enthalpies in kJ/mol, ±2 kJ/mol)

COP(=O)(OC)OCCCC(C)=O + methane (C) -> CCOP(=O)(OC)OC + 2-butanone (CCC(C)=O); broken C-C in COP(=O)(OC)OCCCC(C)=O 386.6, C-H in methane (C) 438.0; formed C-C in CCOP(=O)(OC)OC 381.3, C-H in 2-butanone (CCC(C)=O) 425.4; ΔH 824.6 - 806.7 = 17.9 kJ/mol